Enthalpies of homolysis, computed (isolated molecules, 298.15 K, machine-learned potential, ±0.4 kcal/mol):

NC1COC(Cl)C1

{"bond": "N-H", "radicals_formed": "[NH]C1COC(Cl)C1 + hydrogen atom, [H]", "enthalpy_of_homolysis_kcal_per_mol": 101.5}
{"bond": "C-H", "radicals_formed": "NC1[CH]C(Cl)OC1 + hydrogen atom, [H]", "enthalpy_of_homolysis_kcal_per_mol": 98.0}
{"bond": "C-H", "radicals_formed": "NC1CO[C](Cl)C1 + hydrogen atom, [H]", "enthalpy_of_homolysis_kcal_per_mol": 96.3}
{"bond": "C-H", "radicals_formed": "NC1[CH]OC(Cl)C1 + hydrogen atom, [H]", "enthalpy_of_homolysis_kcal_per_mol": 95.7}
{"bond": "C-H", "radicals_formed": "N[C]1COC(Cl)C1 + hydrogen atom, [H]", "enthalpy_of_homolysis_kcal_per_mol": 92.6}
{"bond": "C-N", "radicals_formed": "amino radical, [NH2] + ClC1C[CH]CO1", "enthalpy_of_homolysis_kcal_per_mol": 85.1}
{"bond": "C-Cl", "radicals_formed": "NC1C[CH]OC1 + chlorine atom, [Cl]", "enthalpy_of_homolysis_kcal_per_mol": 83.4}

NCC(CO)B(O)O

{"bond": "B-O", "radicals_formed": "NCC([B]O)CO + hydroxyl radical, [OH]", "enthalpy_of_homolysis_kcal_per_mol": 149.9}
{"bond": "O-H", "radicals_formed": "NCC(CO)B([O])O + hydrogen atom, [H]", "enthalpy_of_homolysis_kcal_per_mol": 114.9}
{"bond": "C-B", "radicals_formed": "NC[CH]CO + O[B]O", "enthalpy_of_homolysis_kcal_per_mol": 104.7}
{"bond": "O-H", "radicals_formed": "NCC(C[O])B(O)O + hydrogen atom, [H]", "enthalpy_of_homolysis_kcal_per_mol": 104.0}
{"bond": "N-H", "radicals_formed": "[NH]CC(CO)B(O)O + hydrogen atom, [H]", "enthalpy_of_homolysis_kcal_per_mol": 100.5}
{"bond": "C-H", "radicals_formed": "NCC([CH]O)B(O)O + hydrogen atom, [H]", "enthalpy_of_homolysis_kcal_per_mol": 96.2}
{"bond": "C-O", "radicals_formed": "[CH2]C(CN)B(O)O + hydroxyl radical, [OH]", "enthalpy_of_homolysis_kcal_per_mol": 94.1}
{"bond": "C-H", "radicals_formed": "N[CH]C(CO)B(O)O + hydrogen atom, [H]", "enthalpy_of_homolysis_kcal_per_mol": 92.7}
{"bond": "C-H", "radicals_formed": "NC[C](CO)B(O)O + hydrogen atom, [H]", "enthalpy_of_homolysis_kcal_per_mol": 92.4}
{"bond": "C-N", "radicals_formed": "amino radical, [NH2] + [CH2]C(CO)B(O)O", "enthalpy_of_homolysis_kcal_per_mol": 87.5}
{"bond": "C-C", "radicals_formed": "NC[CH]B(O)O + [CH2]O", "enthalpy_of_homolysis_kcal_per_mol": 80.4}
{"bond": "C-C", "radicals_formed": "[CH2]N + OC[CH]B(O)O", "enthalpy_of_homolysis_kcal_per_mol": 77.5}

hydroxycyclobutane, OC1CCC1

{"bond": "O-H", "radicals_formed": "[O]C1CCC1 + hydrogen atom, [H]", "enthalpy_of_homolysis_kcal_per_mol": 103.7}
{"bond": "C-H", "radicals_formed": "OC1C[CH]C1 + hydrogen atom, [H]", "enthalpy_of_homolysis_kcal_per_mol": 100.7}
{"bond": "C-H", "radicals_formed": "OC1[CH]CC1 + hydrogen atom, [H]", "enthalpy_of_homolysis_kcal_per_mol": 100.7}
{"bond": "C-O", "radicals_formed": "hydroxyl radical, [OH] + [CH]1CCC1", "enthalpy_of_homolysis_kcal_per_mol": 97.7}
{"bond": "C-H", "radicals_formed": "O[C]1CCC1 + hydrogen atom, [H]", "enthalpy_of_homolysis_kcal_per_mol": 95.8}